# Deprotonation enthalpy by substituent, computed (gas phase, 298.15 K, from a machine-learned potential, ±0.5 kcal/mol)

substituent: molecule; product; deprotonation enthalpy (kcal/mol)
acetamido: CC(=O)NCNC(=O)CCN; CC(=O)NCNC(=O)[CH-]CN; 363.9
methylsulfonyl: CS(=O)(=O)CNC(=O)CCN; CS(=O)(=O)CNC(=O)[CH-]CN; 357.3
carboxy: NCCC(=O)NCC(=O)O; NC[CH-]C(=O)NCC(=O)O; 352.5
propynyl: CC#CCNC(=O)CCN; CC#CCNC(=O)[CH-]CN; 370.6
ethynyl: C#CCNC(=O)CCN; C#CCNC(=O)[CH-]CN; 369.1
trifluoromethyl: NCCC(=O)NCC(F)(F)F; NC[CH-]C(=O)NCC(F)(F)F; 365.2
hydroxy: NCCC(=O)NCO; NC[CH-]C(=O)NCO; 366.4
cyano: N#CCNC(=O)CCN; N#CCNC(=O)[CH-]CN; 362.7
fluoro: NCCC(=O)NCF; NC[CH-]C(=O)NCF; 368.7
chloro: NCCC(=O)NCCl; NC[CH-]C(=O)NCCl; 363.2
phenyl: NCCC(=O)NCc1ccccc1; NC[CH-]C(=O)NCc1ccccc1; 368.8
formyl: NCCC(=O)NCC=O; NC[CH-]C(=O)NCC=O; 366.9
amino: NCCC(=O)NCN; NC[CH-]C(=O)NCN; 371.8
hydroxymethyl: NCCC(=O)NCCO; NC[CH-]C(=O)NCCO; 361.8
dimethylamino: CN(C)CNC(=O)CCN; CN(C)CNC(=O)[CH-]CN; 372.0
H: CNC(=O)CCN; CNC(=O)[CH-]CN; 373.6
acetyl: CC(=O)CNC(=O)CCN; CC(=O)CNC(=O)[CH-]CN; 368.1
methoxycarbonyl: COC(=O)CNC(=O)CCN; COC(=O)CNC(=O)[CH-]CN; 371.0
tert-butyl: CC(C)(C)CNC(=O)CCN; CC(C)(C)CNC(=O)[CH-]CN; 372.4
methyl: CCNC(=O)CCN; CCNC(=O)[CH-]CN; 375.0
ethyl: CCCNC(=O)CCN; CCCNC(=O)[CH-]CN; 374.8
benzyl: NCCC(=O)NCCc1ccccc1; NC[CH-]C(=O)NCCc1ccccc1; 371.6
carbamoyl: NCCC(=O)NCC(N)=O; NC[CH-]C(=O)NCC(N)=O; 363.5
methylthio: CSCNC(=O)CCN; CSCNC(=O)[CH-]CN; 368.3
isopropyl: CC(C)CNC(=O)CCN; CC(C)CNC(=O)[CH-]CN; 374.2
aminomethyl: NCCNC(=O)CCN; NC[CH-]C(=O)NCCN; 373.3
mercapto: NCCC(=O)NCS; NC[CH-]C(=O)NCS; 367.2
methoxy: COCNC(=O)CCN; COCNC(=O)[CH-]CN; 368.8
cyclopropyl: NCCC(=O)NCC1CC1; NC[CH-]C(=O)NCC1CC1; 373.0
nitro: NCCC(=O)NC[N+](=O)[O-]; NC[CH-]C(=O)NC[N+](=O)[O-]; 361.0
vinyl: C=CCNC(=O)CCN; C=CCNC(=O)[CH-]CN; 370.9
acetoxy: CC(=O)OCNC(=O)CCN; CC(=O)OCNC(=O)[CH-]CN; 365.5